## Tautomers (computed, isolated molecules, 298.15 K, ±2 kJ/mol)

tautomer A                  tautomer B                 ΔH (A to B) (kJ/mol)  ΔG (A to B) (kJ/mol)
O=C(O)c1ccc(C(F)(F)F)[nH]1  O=C(O)C1C=CC(C(F)(F)F)=N1  95                    94
O=C(O)c1ccc(C(F)(F)F)[nH]1  OC(O)=C1C=CC(C(F)(F)F)=N1  100                   101
O=C(O)c1ccc(C2CC2)[nH]1     OC(O)=C1C=CC(C2CC2)=N1     100                   100
O=C(O)c1ccc(C2CC2)[nH]1     O=C(O)C1C=CC(C2CC2)=N1     74                    74
O=C(O)c1ccc(C2CC2)[nH]1     OC(O)=c1ccc(=C2CC2)[nH]1   233                   230
O=C(O)c1ccc(C2CC2)[nH]1     O=C(O)C1C=CC(=C2CC2)N1     150                   149
O=C(O)c1ccc(CCl)[nH]1       O=C(O)C1C=CC(CCl)=N1       85                    85
O=C(O)c1ccc(CCl)[nH]1       OC(O)=C1C=CC(CCl)=N1       103                   104